# Enthalpies of isomers of C14H18O2 (computed, isolated molecules, 298.15 K, ±1.1 kJ/mol)

{"isomer": "c1ccc(O[C@@H]2CC[C@@H]3CCC[C@H]3O2)cc1", "relative_enthalpy_kj_per_mol": 7.4}
{"isomer": "c1ccc(O[C@@H]2CC[C@H]3CCC[C@@H]3O2)cc1", "relative_enthalpy_kj_per_mol": 14.5}
{"isomer": "c1ccc(O[C@@H]2CC[C@@H]3CCC[C@@H]3O2)cc1", "relative_enthalpy_kj_per_mol": 6.2}
{"isomer": "c1ccc(O[C@@H]2CC[C@H]3CCC[C@H]3O2)cc1", "relative_enthalpy_kj_per_mol": 0.0}